Tautomers, computed (isolated molecules, 298.15 K, ±0.4 kcal/mol):

| tautomer A | tautomer B | ΔH (A to B) (kcal/mol) | ΔG (A to B) (kcal/mol) | B at equilibrium (%) |
| --- | --- | --- | --- | --- |
| OC=C1CCCOCC1 | O=CC1CCCOCC1 | -6.2 | -6.3 | >99 |
| ON=C=C1C=NNS1 | ON=Cc1cnns1 | -42.4 | -40.9 | >99 |
| O=NC=C1C=NNS1 | ON=Cc1cnns1 | -29.7 | -29.3 | >99 |
| O=NCc1cnns1 | ON=Cc1cnns1 | -20.1 | -19.1 | >99 |
| OCOC(O)=CCl | O=C(CCl)OCO | -25.5 | -25.3 | >99 |
| O=c1cc[nH]c(Br)n1 | Oc1ccnc(Br)n1 | -7.6 | -7.1 | >99 |
| O=c1ccnc(Br)[nH]1 | Oc1ccnc(Br)n1 | 0.1 | 0.3 | 39 |
| OC=CNCCO | O=CCNCCO | -4.9 | -5.7 | >99 |
| C=C(O)S(C)=O | CC(=O)S(C)=O | -8.8 | -9.9 | >99 |
| OC1=C(C2CC2)CCO1 | O=C1OCCC1C1CC1 | -23.3 | -22.3 | >99 |
| CNC(O)=C(N)CC#N | CNC(=O)C(N)CC#N | -25.2 | -25.5 | >99 |
| CN=C(O)C(N)CC#N | CNC(=O)C(N)CC#N | -13.2 | -13.6 | >99 |
| CNC(O)C(=N)CC#N | CNC(=O)C(N)CC#N | -25.2 | -26.2 | >99 |
| CNC(O)C(N)=CC#N | CNC(=O)C(N)CC#N | -20.5 | -21.4 | >99 |